Computed positions (Å), relaxed molecules. Atoms in the order of the SMILES, hydrogens last

**N#CCCC(=O)c1cccs1**

18
N#CCCC(=O)c1cccs1
N -0.102 4.340 1.921
C -0.358 3.213 1.968
C -0.665 1.783 1.987
C -0.149 1.103 0.725
C -0.464 -0.378 0.739
O -1.054 -0.892 1.671
C -0.024 -1.165 -0.417
C 0.643 -0.746 -1.546
C 0.898 -1.804 -2.449
C 0.417 -3.000 -1.982
S -0.338 -2.853 -0.462
H -0.217 1.335 2.872
H -1.741 1.652 2.078
H -0.595 1.553 -0.163
H 0.930 1.235 0.631
H 0.935 0.279 -1.718
H 1.408 -1.691 -3.392
H 0.474 -3.961 -2.464

**Cc1ccc(-c2cc(C3CC3)on2)cc1**

28
Cc1ccc(-c2cc(C3CC3)on2)cc1
C -0.549 4.425 -3.015
C -0.456 3.209 -2.137
C -1.463 2.909 -1.217
C -1.397 1.774 -0.423
C -0.312 0.901 -0.532
C -0.229 -0.303 0.304
C 0.894 -1.154 0.514
C 0.434 -2.101 1.369
C 1.058 -3.265 1.996
C 0.624 -3.687 3.379
C 0.249 -4.525 2.199
O -0.858 -1.863 1.659
N -1.276 -0.718 0.978
C 0.698 1.196 -1.446
C 0.625 2.336 -2.237
H 0.436 4.840 -3.217
H -1.158 5.197 -2.550
H -1.006 4.175 -3.974
H -2.306 3.579 -1.118
H -2.179 1.555 0.289
H 1.886 -1.067 0.112
H 2.101 -3.386 1.748
H 1.391 -4.051 4.045
H -0.154 -3.098 3.839
H 0.759 -5.464 2.051
H -0.780 -4.493 1.874
H 1.544 0.531 -1.548
H 1.419 2.549 -2.940

**O=C(C(=O)[N+](=O)[O-])c1cccs1**

15
O=C(C(=O)[N+](=O)[O-])c1cccs1
O -0.142 -2.300 -0.312
C -0.345 -1.130 -0.062
C -1.646 -0.801 0.677
O -2.317 0.173 0.616
N -2.083 -1.968 1.547
O -3.133 -2.514 1.287
O -1.321 -2.202 2.469
C 0.509 -0.028 -0.453
C 0.386 1.318 -0.176
C 1.452 2.069 -0.713
C 2.351 1.281 -1.386
S 1.925 -0.367 -1.370
H -0.436 1.735 0.382
H 1.552 3.139 -0.614
H 3.248 1.596 -1.892

**CC(=O)c1cc(CF)n[nH]1**

17
CC(=O)c1cc(CF)n[nH]1
C -2.632 0.106 -1.096
C -1.857 -0.913 -0.312
O -2.321 -1.987 0.018
C -0.474 -0.574 0.061
C 0.331 0.530 -0.145
C 1.548 0.203 0.480
C 2.785 1.017 0.596
F 2.554 2.131 1.396
N 1.499 -1.015 1.029
N 0.274 -1.460 0.758
H -3.639 -0.260 -1.265
H -2.139 0.291 -2.051
H -2.664 1.051 -0.554
H 0.078 1.440 -0.660
H 3.572 0.423 1.054
H 3.114 1.386 -0.374
H -0.029 -2.367 1.065

**C#CC/C=C\C(=O)CCc1ccccc1**

29
C#CC/C=C\C(=O)CCc1ccccc1
C 0.624 4.080 0.933
C -0.186 3.196 1.054
C -1.152 2.110 1.212
C -0.566 0.949 1.965
C -0.861 -0.344 1.780
C -1.812 -0.845 0.763
O -2.728 -0.167 0.330
C -1.563 -2.233 0.206
C -0.984 -2.109 -1.215
C 0.264 -1.267 -1.226
C 1.478 -1.789 -0.777
C 2.610 -0.986 -0.697
C 2.542 0.355 -1.063
C 1.339 0.884 -1.518
C 0.210 0.075 -1.601
H 1.330 4.866 0.824
H -2.027 2.482 1.752
H -1.522 1.785 0.241
H 0.183 1.200 2.706
H -0.324 -1.088 2.353
H -2.515 -2.764 0.169
H -0.872 -2.785 0.843
H -1.739 -1.656 -1.856
H -0.774 -3.107 -1.599
H 1.536 -2.831 -0.489
H 3.544 -1.406 -0.351
H 3.419 0.981 -0.995
H 1.276 1.925 -1.797
H -0.727 0.489 -1.950

**C/C(=C\c1ccc(C)cc1)P(C)C**

30
C/C(=C\c1ccc(C)cc1)P(C)C
C 0.389 2.180 -0.790
C -0.364 1.651 0.403
C -0.328 0.369 0.811
C 0.386 -0.755 0.185
C 0.961 -1.731 1.005
C 1.638 -2.817 0.466
C 1.748 -2.980 -0.914
C 2.491 -4.145 -1.504
C 1.150 -2.023 -1.735
C 0.481 -0.930 -1.199
P -1.203 2.949 1.367
C -2.368 1.991 2.410
C -2.390 3.546 0.091
H 0.738 3.195 -0.596
H 1.252 1.559 -1.027
H -0.249 2.223 -1.676
H -0.843 0.109 1.730
H 0.882 -1.629 2.080
H 2.080 -3.552 1.125
H 2.644 -4.927 -0.763
H 3.471 -3.836 -1.869
H 1.948 -4.572 -2.345
H 1.199 -2.141 -2.810
H 0.003 -0.225 -1.862
H -2.904 1.234 1.837
H -1.839 1.514 3.234
H -3.085 2.690 2.838
H -2.984 2.731 -0.326
H -1.851 4.044 -0.713
H -3.055 4.277 0.549